**Computed reaction thermochemistry (isolated molecules, 298.15 K, ±3 kJ/mol)**

| reaction | type | ΔH (kJ/mol) | ΔG (kJ/mol) |
| --- | --- | --- | --- |
| CCCC1CC(NC(C)=O)C(=O)O1 = CC(=O)NC1CC(C2CC2)OC1=O + hydrogen, [H][H] | reverse of the opening of the three-membered ring with hydrogen | 152 | 120 |
| O=CC1CC(NC(=O)CCl)C(=O)O1 + hydrogen chloride, Cl = CC(=O)NC1CC(C=O)OC1=O + chlorine, ClCl | reverse of the chlorination of a saturated carbon | 109 | 108 |
| C=C1CC(NC(C)=O)OC1=O + water, O = CC(=O)NC1CC(CO)C(=O)O1 | reverse of the loss of water | -43 | 4 |
| CC(=O)NC1OC(=O)C(Cl)C1Cl + hydrogen chloride, Cl = CC(=O)NC1CC(Cl)C(=O)O1 + chlorine, ClCl | reverse of the chlorination of a saturated carbon | 107 | 106 |
| CC(=O)NC1CC(O)OC1=O + hydrogen chloride, Cl = CC(=O)NC1CC(Cl)OC1=O + water, O | reverse of the exchange of chlorine for hydroxyl | 13 | 7 |